Calculated heats of reaction (isolated molecules, 298.15 K, ±1.8 kJ/mol)

reaction	type	heat of reaction (kJ/mol)	ΔG (kJ/mol)	log10 K
CC(C)=S + ClCl -> CC(=S)CCl + Cl	chlorination of a saturated carbon	-107.3	-107.1	18.8